Computed tautomers (isolated molecules, 298.15 K, ±0.5 kcal/mol):

tautomer A: tautomer B; ΔH (A to B) (kcal/mol); ΔG (A to B) (kcal/mol)
CN(C)COC(O)C(=O)CO: CN(C)COC(=O)C(O)CO; -15.1; -16.0
CN(C)COC(O)C(O)=CO: CN(C)COC(=O)C(O)CO; -25.7; -25.9
CN(C)COC(O)C(O)C=O: CN(C)COC(=O)C(O)CO; -17.4; -17.4
CN(C)COC(O)=C(O)CO: CN(C)COC(=O)C(O)CO; -28.4; -27.7
CN(C)COC(O)=C(O)Cl: CN(C)COC(=O)C(O)Cl; -27.7; -28.5
CN(C)COC(O)C(=O)Cl: CN(C)COC(=O)C(O)Cl; -11.3; -12.0
CN(C)COC(O)=C(O)S: CN(C)COC(=O)C(O)S; -24.4; -25.4
CN(C)COC(O)C(O)=S: CN(C)COC(=O)C(O)S; -13.1; -13.6
CN(C)COC(O)C(=O)S: CN(C)COC(=O)C(O)S; -8.7; -8.8
CN(C)COC(=O)C(O)=[N+]([O-])O: CN(C)COC(=O)C(O)[N+](=O)[O-]; -10.7; -11.6
CN(C)COC(O)C(=O)[N+](=O)[O-]: CN(C)COC(=O)C(O)[N+](=O)[O-]; -15.0; -16.9
CN(C)COC(O)=C(O)[N+](=O)[O-]: CN(C)COC(=O)C(O)[N+](=O)[O-]; -14.4; -15.4
CN(C)COC(O)=C(O)c1ccccc1: CN(C)COC(=O)C(O)c1ccccc1; -24.8; -25.0
CN(C)COC(O)C(=O)c1ccccc1: CN(C)COC(=O)C(O)c1ccccc1; -12.9; -13.1
COC(=O)C(O)=C(O)OCBr: COC(=O)C(O)C(=O)OCBr; -15.1; -15.2
COC(O)C(=O)C(=O)OCBr: COC(=O)C(O)C(=O)OCBr; -18.7; -18.5
COC(O)=C(O)C(=O)OCBr: COC(=O)C(O)C(=O)OCBr; -15.2; -15.3
COC(=O)C(=O)C(O)OCBr: COC(=O)C(O)C(=O)OCBr; -14.5; -14.6
COC(O)=C(O)C(=O)OCC#N: COC(=O)C(O)C(=O)OCC#N; -13.9; -14.2
COC(=O)C(O)=C(O)OCC#N: COC(=O)C(O)C(=O)OCC#N; -13.9; -14.6
COC(O)C(=O)C(=O)OCC#N: COC(=O)C(O)C(=O)OCC#N; -19.7; -19.5
COC(=O)C(=O)C(O)OCC#N: COC(=O)C(O)C(=O)OCC#N; -16.8; -16.8
COC(O)C(=O)C(=O)OCC1CC1: COC(=O)C(O)C(=O)OCC1CC1; -18.4; -18.0
COC(=O)C(O)=C(O)OCC1CC1: COC(=O)C(O)C(=O)OCC1CC1; -13.9; -14.3
COC(=O)C(=O)C(O)OCC1CC1: COC(=O)C(O)C(=O)OCC1CC1; -18.3; -17.9
COC(O)=C(O)C(=O)OCC1CC1: COC(=O)C(O)C(=O)OCC1CC1; -14.2; -14.6